Geometry, computed (isolated molecules, Å, at the energy minimum)

Nc1nc(=O)[nH]cc1-c1ccc(F)cc1, C10H8FN3O

23
Nc1nc(=O)[nH]cc1-c1ccc(F)cc1
H 0.449 -1.605 -3.538
N -0.716 2.210 -0.793
C -0.778 -1.702 0.122
N 0.176 2.883 1.182
C 0.110 -1.613 -2.514
C -0.086 1.893 0.364
F -0.876 -3.712 -2.868
C -0.052 -0.592 -0.317
H 1.626 1.152 3.515
H -1.148 1.487 -1.338
H -1.080 3.144 -0.854
H -1.141 -1.727 1.141
C -0.606 -2.696 -2.035
H -1.615 -3.627 -0.399
H 1.192 -0.700 2.110
C 0.388 -0.565 -1.646
O 1.127 3.502 3.174
C 0.827 2.649 2.366
C 0.262 0.511 0.614
C -1.054 -2.765 -0.730
N 1.149 1.308 2.643
C 0.881 0.287 1.799
H 0.965 0.279 -1.998

Rotational constants (GHz): 1.942, 0.289, 0.265

NCCOC(=O)NCS, C4H10N2O2S

19
NCCOC(=O)NCS
H 0.812 2.187 0.648
C 0.195 -0.910 0.028
C -0.928 1.722 1.606
H 1.811 0.159 -2.230
H 0.468 0.170 2.182
H -1.198 -1.628 -1.239
O -0.862 -0.553 0.781
H 1.640 -2.278 -1.680
N -0.181 2.328 0.516
N -0.217 -1.673 -1.024
H -1.205 -0.106 2.724
S 1.069 -0.470 -3.150
O 1.349 -0.620 0.247
H 0.293 -2.669 -2.756
H -0.764 2.304 2.515
H -0.417 1.881 -0.361
H -1.990 1.792 1.372
C 0.707 -1.913 -2.096
C -0.581 0.278 1.918

Rotational constants (GHz): 2.418, 0.749, 0.644

CON1CC[C@@H](O)CC1=O, C6H11NO3

21
CON1CC[C@@H](O)CC1=O
H -0.980 -0.835 3.011
H 0.141 2.267 0.325
C 0.783 -0.963 -0.511
O -0.627 -1.736 1.179
N -0.097 -0.586 0.588
C 1.377 0.267 -1.170
H -1.327 1.096 -2.659
H 0.713 2.125 -2.028
C -0.492 1.647 -0.313
C 0.280 1.239 -1.555
O -2.008 0.516 1.154
C -0.978 0.472 0.515
H 0.220 -1.550 -1.238
O -0.558 0.553 -2.478
H 2.068 0.765 -0.489
C -0.434 -1.676 2.588
H 0.628 -1.600 2.824
H 1.932 -0.038 -2.056
H -0.834 -2.609 2.972
H 1.567 -1.592 -0.093
H -1.374 2.237 -0.563

Rotational constants (GHz): 2.376, 1.048, 0.851

O=C(Oc1ncno1)c1c[nH]c2ccc(S)cc12, C11H7N3O3S

25
O=C(Oc1ncno1)c1c[nH]c2ccc(S)cc12
H 1.770 2.509 -4.015
H -3.820 -2.752 4.490
H 3.172 0.643 -3.215
O -1.615 0.161 1.086
C 0.237 2.250 -2.522
O -1.359 -0.852 3.959
C 1.452 1.926 -3.162
H -1.135 1.769 -0.926
O -0.425 -1.539 2.003
C -0.635 -0.525 1.057
S -0.664 3.612 -3.194
C -0.207 1.531 -1.425
H 1.823 -2.107 0.724
H 3.225 -1.353 -1.200
C -1.398 -1.669 2.912
C 2.242 0.883 -2.719
C 0.584 0.472 -0.966
C 0.456 -0.466 0.117
N 2.359 -0.911 -0.954
H -1.682 3.556 -2.331
C 1.791 0.164 -1.615
N -2.342 -2.546 2.927
C 1.562 -1.285 0.080
N -2.433 -1.241 4.775
C -2.959 -2.230 4.112

Rotational constants (GHz): 0.862, 0.179, 0.152

C=C(C)COCS, C5H10OS

17
C=C(C)COCS
H 0.688 -0.734 -1.824
C 0.208 0.911 -0.538
H -1.830 1.387 -0.766
C 1.596 1.329 -0.162
C -0.338 -1.402 1.187
H -0.420 -0.388 1.587
H -1.777 -3.230 0.751
H 1.619 2.358 0.190
H -0.997 -0.706 -1.268
H 0.154 -2.041 1.912
H -0.736 2.770 -0.204
C -0.841 1.734 -0.497
H 2.266 1.239 -1.020
H 1.995 0.681 0.618
C 0.038 -0.516 -0.978
S -2.064 -1.946 0.986
O 0.439 -1.447 0.026

Rotational constants (GHz): 3.923, 1.216, 1.071

CP(C)[C@@]1(O[C@H]2COCSC2)CCCN1, C10H20NO2PS

35
CP(C)[C@@]1(O[C@H]2COCSC2)CCCN1
C -2.143 -1.495 0.659
H 2.178 -1.836 2.393
C 2.652 2.096 0.464
C 1.890 -0.772 -0.766
H -0.031 1.870 -2.167
H 0.958 3.296 -1.838
H -2.749 -0.160 -1.696
H -2.274 -2.192 -0.170
C 1.744 -1.714 1.403
C 0.897 2.215 -1.714
H -2.234 1.450 -1.150
H 2.451 -0.112 -1.424
H -4.618 -1.111 -0.675
C -2.624 0.490 -0.820
H -1.443 0.507 0.975
H 3.315 1.567 -0.223
H 1.178 -2.619 1.170
C -1.633 -0.163 0.135
H -1.427 -1.909 1.365
C 2.760 -1.434 0.301
C 0.785 -0.039 0.026
H 1.738 1.754 -2.233
P 0.872 1.836 0.079
O -0.447 -0.384 -0.623
H 3.264 -2.329 -0.062
H 1.401 -1.522 -1.387
H 2.873 1.789 1.485
H -5.527 -0.144 0.519
S -3.710 -1.273 1.534
O -3.881 0.754 -0.224
H 2.858 3.164 0.392
N 0.837 -0.563 1.381
C -4.535 -0.421 0.171
H 3.518 -0.739 0.666
H 1.109 0.143 2.050

Rotational constants (GHz): 0.819, 0.306, 0.253